Computed acidities (isolated molecules, 298.15 K, machine-learned potential, ±0.5 kcal/mol)

**COB(O)C1CCC1**

ion formed: atom, deprotonation enthalpy (kcal/mol)
- COB([O-])C1CCC1: O, 356.8

**CS(=O)(=O)C1CCCC(Cl)O1**

- [CH2-]S(=O)(=O)C1CCCC(Cl)O1: C, 361.7
- CS(=O)(=O)[C-]1CCCC(Cl)O1: C, 366.5

**C=C(C)c1cccc(C=CCC(=O)O)c1**

- C=C(C)c1cccc(C=CCC(=O)[O-])c1: O, 336.6
- C=C(C)c1cccc(C=C[CH-]C(=O)O)c1: C, 343.0

**O=C1CC(Oc2ccccc2)CO1**

- O=C1[CH-]C(Oc2ccccc2)CO1: C, 353.9

**CC(C)C1CC1C=CB(O)O**

- CC(C)C1CC1C=CB([O-])O: O, 357.0